**Isomers (computed, isolated molecules, 298.15 K, machine-learned potential, ±0.2 kcal/mol)**

C6H8O2:

isomer: enthalpy above the lowest of these (kcal/mol)
C=CCC(=O)/C=C/O: 8.2
C=CCC(=O)/C=C\O: 0.0

C11H14S:

C#C/C=C/S[C@H](C=C)C1CCC1: 0.7
C#C/C=C\S[C@H](C=C)C1CCC1: 0.0

C15H17N4O3PS:

CP(C)[C@H]1C[C@@H](OC(=O)c2cnc3ccncc3c2)N(C(N)=O)S1: 0.6
CP(C)[C@H]1C[C@H](OC(=O)c2cnc3ccncc3c2)N(C(N)=O)S1: 0.0

C5H10ClN:

NCC/C=C\CCl: 0.8
NCC/C=C/CCl: 0.0

C10H7F4NO3:

O=C(COC(F)(F)F)O/N=C\c1ccc(F)cc1: 1.7
O=C(COC(F)(F)F)O/N=C/c1ccc(F)cc1: 0.0

C15H20O2:

COc1ccc([C@H]2CC[C@H](CC(C)=O)C2)cc1: 0.1
COc1ccc([C@H]2CC[C@@H](CC(C)=O)C2)cc1: 0.0